# Geometry and vibrations (calculated, gas phase, Å, at the energy minimum)

## C[Si](C)(C)[C@@H](O)CCO, C6H16O2Si

Frequencies (harmonic, cm-1): 43, 52, 102, 130, 140, 154, 161, 184, 188, 202, 216, 254, 288, 296, 328, 441, 476, 538, 620, 677, 690, 702, 713, 763, 782, 847, 864, 867, 880, 933, 963, 1070, 1089, 1102, 1202, 1209, 1262, 1284, 1286, 1292, 1314, 1327, 1387, 1417, 1455, 1456, 1461, 1462, 1463, 1469, 1472, 1479, 1526, 2934, 3010, 3025, 3029, 3030, 3030, 3054, 3085, 3107, 3108, 3110, 3111, 3120, 3124, 3772, 3862
Zero-point energy: 135.1 kcal/mol
Entropy at 298.15 K (vibrations below 60 cm^-1 counted as 60): 479.0 J/(mol K)
Rotational constants (GHz): 2.155, 0.750, 0.688

25
C6H16O2Si
H 1.194 0.040 1.133
H -2.928 0.739 1.567
C 2.427 1.529 -0.722
H -0.764 -1.947 2.412
H 4.164 0.707 -1.122
H 2.155 -1.127 -0.721
O 3.244 0.452 -1.189
C 0.723 -0.147 0.154
H -2.990 -0.989 -1.116
O 1.267 -1.343 -0.418
H -1.882 0.180 -1.831
H 2.718 1.804 0.295
C -1.937 -0.729 -1.230
H -1.447 -1.530 -1.784
H 2.555 2.402 -1.368
C -1.879 0.939 1.343
H -2.299 -2.325 1.628
H 0.681 0.839 -1.754
Si -1.115 -0.506 0.430
H 0.374 1.913 -0.391
C 0.983 1.071 -0.731
C -1.257 -2.062 1.445
H -1.839 1.857 0.756
H -1.370 1.124 2.291
H -0.779 -2.891 0.924

## CSc1c(NC(=O)c2cccnc2)ccc(Br)c1N(C)C, C15H16BrN3OS

Frequencies (harmonic, cm-1): 20, 24, 47, 55, 58, 71, 85, 120, 130, 144, 159, 168, 183, 191, 204, 221, 233, 248, 272, 312, 335, 344, 369, 385, 397, 417, 438, 498, 538, 555, 566, 625, 653, 676, 689, 720, 725, 746, 748, 774, 783, 842, 849, 898, 915, 948, 970, 985, 990, 995, 1016, 1025, 1042, 1061, 1083, 1094, 1122, 1128, 1147, 1166, 1176, 1202, 1217, 1249, 1264, 1270, 1293, 1317, 1341, 1358, 1375, 1408, 1445, 1452, 1462, 1468, 1480, 1486, 1492, 1496, 1513, 1514, 1534, 1558, 1607, 1618, 1622, 1639, 1737, 2983, 3007, 3052, 3060, 3075, 3119, 3125, 3148, 3154, 3159, 3179, 3203, 3206, 3216, 3257, 3532
Zero-point energy: 180.5 kcal/mol
Entropy at 298.15 K (vibrations below 60 cm^-1 counted as 60): 639.8 J/(mol K)
Rotational constants (GHz): 0.529, 0.106, 0.091

37
C15H16BrN3OS
H -0.380 -1.223 4.806
H -2.050 -0.676 4.553
H 3.745 0.115 2.006
H 2.060 -0.185 -4.835
C 0.413 -0.719 -3.585
N -0.660 0.358 3.407
S -1.719 -0.143 0.697
N 0.509 -0.372 -1.202
H -1.633 -1.277 -6.740
C -2.214 1.587 0.853
H -0.135 2.344 3.776
H 0.726 -0.531 -6.946
C 0.966 -0.173 0.103
C 0.375 0.193 2.458
H -1.250 -1.639 3.310
Br 2.376 0.332 4.526
H -0.499 -0.359 -1.273
C 1.027 -0.500 -4.815
H -1.650 1.806 4.513
H -1.430 -1.378 -2.656
O 2.450 -0.447 -2.411
C -1.030 -1.116 -5.856
C 2.323 -0.105 0.427
H -3.263 1.636 0.572
H -1.628 2.213 0.185
C 1.234 -0.504 -2.350
N -1.632 -1.350 -4.689
C -1.097 -0.864 4.058
H 3.061 -0.209 -0.349
H -2.091 1.902 1.885
C 2.698 0.085 1.746
H -0.100 1.338 5.229
C -0.913 -1.153 -3.582
C -0.001 -0.021 1.115
C 0.291 -0.696 -5.971
C 1.743 0.216 2.746
C -0.622 1.514 4.285

## CC(C)(C)CNCBr, C6H14BrN

Frequencies (harmonic, cm-1): 35, 70, 119, 174, 224, 265, 277, 285, 331, 345, 367, 409, 425, 501, 540, 735, 770, 893, 931, 953, 954, 961, 971, 1035, 1070, 1092, 1182, 1202, 1253, 1277, 1293, 1305, 1343, 1393, 1402, 1404, 1432, 1487, 1491, 1492, 1495, 1504, 1512, 1518, 1525, 1532, 2992, 3023, 3027, 3031, 3057, 3098, 3100, 3104, 3105, 3109, 3120, 3125, 3209, 3559
Zero-point energy: 123.6 kcal/mol
Entropy at 298.15 K (vibrations below 60 cm^-1 counted as 60): 422.7 J/(mol K)
Rotational constants (GHz): 3.067, 0.503, 0.483

22
C6H14BrN
H -1.676 -0.592 1.281
H 1.636 2.019 0.381
H -0.021 2.610 0.222
H -1.323 -1.337 -0.733
C -0.125 -1.792 -2.268
C -1.310 0.434 1.225
C 0.626 1.935 0.783
N -0.353 -1.256 -1.003
C 0.165 0.084 -0.773
H 1.201 0.095 -1.120
C 0.123 0.496 0.699
H -0.542 -2.784 -2.377
H -1.987 1.010 0.590
Br -1.012 -0.778 -3.801
C 1.021 -0.413 1.532
H 0.713 -1.454 1.442
H 0.648 2.271 1.820
H 0.979 -0.129 2.584
H 2.059 -0.337 1.203
H -1.360 0.849 2.232
H 0.922 -1.753 -2.543
H -0.384 0.820 -1.374